## Heats of reaction (calculated, gas phase, 298.15 K, ±3 kJ/mol)

reaction: ΔH (kJ/mol)
CN(C)c1ccc2cc(CO)oc2c1 + ClCl (chlorine) -> CN(C)c1cc(Cl)c2cc(CO)oc2c1 + Cl (hydrogen chloride): -125.4
CN(C)c1ccc2cc(CO)oc2c1 + O[N+](=O)[O-] (nitric acid) -> CN(C)c1ccc2cc(CO)oc2c1[N+](=O)[O-] + O (water): -90.9
CN(C)c1ccc2cc(CO)oc2c1 + ClCl (chlorine) -> CN(C)c1ccc2cc(C(O)Cl)oc2c1 + Cl (hydrogen chloride): -133.4
CN(C)c1ccc2cc(CO)oc2c1 -> CN(C)c1ccc2cc(C=O)oc2c1 + [H][H] (hydrogen): 64.0
COc1cccc(OCC2CC2)c1 + [H][H] (hydrogen) -> COc1cccc(OCC(C)C)c1: -160.4
COc1cccc(OCC2CC2)c1 + O[N+](=O)[O-] (nitric acid) -> COc1cccc(OCC2CC2)c1[N+](=O)[O-] + O (water): -95.8
COc1cccc(OCC2CC2)c1 + ClCl (chlorine) -> COc1cccc(OCC2(Cl)CC2)c1 + Cl (hydrogen chloride): -122.5
COc1cccc(OCC2CC2)c1 + C (methane) -> CC1CC1 (methylcyclopropane) + COc1cccc(OC)c1: 23.7
N#Cc1ccnc(C(=O)O)c1 + ClCl (chlorine) -> N#Cc1cc(Cl)nc(C(=O)O)c1 + Cl (hydrogen chloride): -119.3
N#Cc1ccnc(C(=O)O)c1 + O[N+](=O)[O-] (nitric acid) -> N#Cc1cc(C(=O)O)nc([N+](=O)[O-])c1 + O (water): -101.7
N#Cc1ccnc(C(=O)O)c1 + CO (methanol) -> COC(=O)c1cc(C#N)ccn1 + O (water): -11.6